Calculated reaction enthalpies from bond strengths (isolated molecules, 298.15 K, bond dissociation enthalpies in kcal/mol, ±0.5 kcal/mol):

N#Cc1ccc(C2CC2)nn1 + hydrogen peroxide (OO) -> N#Cc1ccc(O)nn1 + hydroxycyclopropane (OC1CC1); broken C-C in N#Cc1ccc(C2CC2)nn1 114.4, O-O in hydrogen peroxide (OO) 50.1; formed C-O in N#Cc1ccc(O)nn1 117.3, C-O in hydroxycyclopropane (OC1CC1) 102.7; ΔH 164.5 - 220.0 = -55.5 kcal/mol

O=CCC(=O)C=CCC(=O)O + methane (C) -> acetic acid (CC(=O)O) + CC=CC(=O)CC=O; broken C-C in O=CCC(=O)C=CCC(=O)O 74.7, C-H in methane (C) 104.7; formed C-C in acetic acid (CC(=O)O) 93.8, C-H in CC=CC(=O)CC=O 85.3; ΔH 179.4 - 179.1 = 0.3 kcal/mol

C=CCC(C)CC(C)=O + chlorine (ClCl) -> C=CCC(C)(Cl)CC(C)=O + hydrogen chloride (Cl); broken C-H in C=CCC(C)CC(C)=O 96.8, Cl-Cl in chlorine (ClCl) 57.8; formed C-Cl in C=CCC(C)(Cl)CC(C)=O 84.5, H-Cl in hydrogen chloride (Cl) 103.0; ΔH 154.6 - 187.5 = -32.9 kcal/mol